Calculated forces (eV/Å, ±0.009) and positions (Å), a distorted molecule. Atoms in the order of the SMILES, hydrogens last

**C=C[C@@H](S)OC(=O)CS**

Energy above the relaxed shape: 0.324 eV

atom Fx Fy Fz x y z
C1 0.753 -4.071 -2.266 0.155 2.699 1.118
C2 -1.066 1.550 1.930 1.020 2.157 0.203
C3 -0.716 -1.905 -0.561 1.049 0.782 -0.273
S4 -0.342 -0.085 -0.298 2.602 -0.052 0.263
O5 0.785 0.395 -0.803 -0.138 0.066 0.245
C6 -0.145 1.278 2.038 -0.435 -1.081 -0.427
O7 1.103 -0.734 -1.933 0.198 -1.512 -1.320
C8 -1.301 0.056 1.227 -1.568 -1.756 0.236
S9 -0.508 0.127 0.052 -2.676 -2.583 -0.904
H10 -0.005 0.350 0.148 -0.627 2.045 1.489
H11 0.194 2.545 0.786 0.242 3.661 1.428
H12 0.449 0.413 -0.312 1.828 2.750 -0.157
H13 -0.074 0.088 0.707 1.031 0.710 -1.380
H14 -0.056 0.517 0.307 2.519 -1.096 -0.606
H15 0.552 -0.613 -0.293 -2.189 -1.004 0.776
H16 -0.025 0.454 -0.299 -1.184 -2.484 0.973
H17 0.402 -0.366 -0.428 -1.699 -3.147 -1.579